Deprotonation enthalpies of CN=C(S)Cc1ccncc1 (calculated, gas phase, 298.15 K, ±0.5 kcal/mol)

| ion formed | atom | deprotonation enthalpy (kcal/mol) |
| --- | --- | --- |
| CN=C([S-])Cc1ccncc1 | S | 330.1 |